# Reaction energies (calculated, isolated molecules, 298.15 K, machine-learned potential, ±3 kJ/mol)

| reaction | reaction enthalpy (kJ/mol) |
| --- | --- |
| COc1cocc1C=O + hydrogen, [H][H] -> COc1cocc1CO | -65.9 |
| COc1cocc1C=O + methane, C -> formaldehyde, C=O + COc1cocc1C | 44.5 |
| COc1cocc1CN + chlorine, ClCl -> NCc1cocc1OCCl + hydrogen chloride, Cl | -125.1 |
| COc1cocc1CN + chlorine, ClCl -> COc1cocc1C(N)Cl + hydrogen chloride, Cl | -141.5 |
| COc1cocc1CO -> COc1cocc1C=O + hydrogen, [H][H] | 65.9 |
| COc1cocc1CO + nitric acid, O[N+](=O)[O-] -> COc1c(CO)coc1[N+](=O)[O-] + water, O | -94.4 |
| COc1cocc1F + chlorine, ClCl -> COc1c(F)coc1Cl + hydrogen chloride, Cl | -102.1 |
| COc1cocc1F + nitric acid, O[N+](=O)[O-] -> COc1c(F)coc1[N+](=O)[O-] + water, O | -92.7 |
| COc1cocc1O + chlorine, ClCl -> COc1coc(Cl)c1O + hydrogen chloride, Cl | -109.5 |
| COc1cocc1O + nitric acid, O[N+](=O)[O-] -> COc1coc([N+](=O)[O-])c1O + water, O | -127.7 |
| COc1cocc1OC + chlorine, ClCl -> COc1coc(Cl)c1OC + hydrogen chloride, Cl | -106.5 |
| COc1cocc1OC + nitric acid, O[N+](=O)[O-] -> COc1coc([N+](=O)[O-])c1OC + water, O | -97.2 |